Computed enthalpies of isomers (gas phase, 298.15 K):

**C12H9F3O (±0.03 eV)**

isomer	relative enthalpy (eV)
O=C/C=C/C=C/c1ccc(C(F)(F)F)cc1	0.000
C=C/C=C/C(=O)c1ccc(C(F)(F)F)cc1	0.018
C=C/C=C(\C(=O)c1ccccc1)C(F)(F)F	0.206
C#CC[C@H](C=O)c1ccc(C(F)(F)F)cc1	0.994
C#C[C@H](C=O)Cc1ccc(C(F)(F)F)cc1	1.033

**C8H16O2S (±0.009 eV)**

isomer	relative enthalpy (eV)
C[C@H]1CCC[C@@H](S(C)(=O)=O)C1	0.000
C[C@H]1CCC[C@H](S(C)(=O)=O)C1	0.076